Relaxed molecules, calculated positions (Å). Atoms in the order of the SMILES, hydrogens last

{"atoms": ["C", "S", "O", "C", "F", "C", "C", "N", "H", "H", "H", "H", "H", "H", "H", "H", "H", "H"],
 "positions": [[2.284, -1.627, -0.349], [0.51, -1.4, -0.449], [-0.027, -1.678, 0.912], [0.565, 0.429, -0.561], [1.413, 0.759, -1.605], [-0.792, 1.039, -0.815], [-1.845, 0.697, 0.236], [-1.345, 0.971, 1.582], [2.446, -2.69, -0.196], [2.656, -1.063, 0.504], [2.747, -1.298, -1.276], [1.006, 0.77, 0.377], [-1.13, 0.721, -1.804], [-0.641, 2.119, -0.838], [-2.167, -0.341, 0.111], [-2.711, 1.329, 0.048], [-2.118, 1.114, 2.215], [-0.847, 0.151, 1.911]]}

Bonds of each atom but hydrogen, with their lengths:
C1: S2 1.791, H9 1.086, H10 1.088, H11 1.087
S2: C1 1.791, O3 1.489, C4 1.833
O3: S2 1.489
C4: S2 1.833, F5 1.385, C6 1.509, H12 1.091
F5: C4 1.385
C6: C4 1.509, C7 1.527, H13 1.092, H14 1.091
C7: C6 1.527, N8 1.462, H15 1.094, H16 1.088
N8: C7 1.462, H17 1.009, H18 1.014

Double bond: S2=O3

SMILES: C[S@@](=O)[C@@H](F)CCN


{"atoms": ["C", "C", "C", "C", "C", "O", "C", "C", "N", "O", "O", "H", "H", "H", "H", "H", "H", "H", "H", "H", "H", "H", "H", "H"],
 "positions": [[0.625, 1.125, -1.585], [0.953, 0.427, -0.266], [0.62, 1.339, 0.911], [2.443, 0.088, -0.253], [0.154, -0.896, -0.174], [0.467, -1.642, 0.99], [-1.321, -0.679, -0.184], [-2.122, -1.069, 0.798], [-3.553, -0.814, 0.714], [-4.219, -1.202, 1.665], [-4.003, -0.244, -0.269], [0.779, 0.459, -2.435], [1.278, 1.988, -1.716], [-0.403, 1.485, -1.611], [0.805, 0.833, 1.857], [-0.424, 1.648, 0.888], [1.239, 2.236, 0.873], [2.695, -0.617, -1.048], [3.032, 0.99, -0.409], [2.757, -0.333, 0.705], [0.403, -1.482, -1.069], [1.393, -1.882, 0.952], [-1.762, -0.183, -1.038], [-1.835, -1.579, 1.701]]}

Bonds of each atom but hydrogen, with their lengths:
C1: C2 1.528, H12 1.091, H13 1.090, H14 1.090
C2: C1 1.528, C3 1.526, C4 1.528, C5 1.548
C3: C2 1.526, H15 1.089, H16 1.089, H17 1.091
C4: C2 1.528, H18 1.092, H19 1.089, H20 1.093
C5: C2 1.548, O6 1.418, C7 1.491, H21 1.098
O6: C5 1.418, H22 0.957
C7: C5 1.491, C8 1.326, H23 1.082
C8: C7 1.326, N9 1.456, H24 1.076
N9: C8 1.456, O10 1.224, O11 1.222
O10: N9 1.224
O11: N9 1.222

Double bonds: C7=C8, N9=O10

SMILES: CC(C)(C)[C@@H](O)/C=C/[N+](=O)[O-]